Bond strengths (calculated, isolated molecules, 298.15 K, machine-learned potential, ±2 kJ/mol)

C=CCC=CC(OC=C)OC(F)(F)F:

bond: radicals formed; bond dissociation enthalpy (kJ/mol)
C-C: [CH]=C (vinyl radical) + [CH2]C=CC(OC=C)OC(F)(F)F; 360
C-C: [CH2]C=C (allyl radical) + [CH]=CC(OC=C)OC(F)(F)F; 367
C-C: [CH]=CCC=C + C=CO[CH]OC(F)(F)F; 427
C-O: C=CCC=C[CH]OC(F)(F)F + C=C[O]; 226
C-O: C=CCC=CC([O])OC(F)(F)F + [CH]=C (vinyl radical); 414
C-O: C=CCC=C[CH]OC=C + [O]C(F)(F)F; 355
C-O: C=CCC=CC([O])OC=C + F[C](F)F; 428
C-F: C=CCC=CC(OC=C)O[C](F)F + [F] (fluorine atom); 532
C-H: [CH]=CCC=CC(OC=C)OC(F)(F)F + [H] (hydrogen atom); 466
C-H: C=[C]CC=CC(OC=C)OC(F)(F)F + [H] (hydrogen atom); 453
C-H: C=C[CH]C=CC(OC=C)OC(F)(F)F + [H] (hydrogen atom); 327
C-H: C=CC[C]=CC(OC=C)OC(F)(F)F + [H] (hydrogen atom); 455
C-H: C=CCC=[C]C(OC=C)OC(F)(F)F + [H] (hydrogen atom); 468
C-H: C=CCC=C[C](OC=C)OC(F)(F)F + [H] (hydrogen atom); 366
C-H: C=[C]OC(C=CCC=C)OC(F)(F)F + [H] (hydrogen atom); 458
C-H: [CH]=COC(C=CCC=C)OC(F)(F)F + [H] (hydrogen atom); 473

C=COC(Br)C=CCN:

C-O: [CH]=C (vinyl radical) + NCC=CC([O])Br; 411
C-O: C=C[O] + NCC=C[CH]Br; 222
C-Br: C=CO[CH]C=CCN + [Br] (bromine atom); 233
C-C: C=CO[CH]Br + [CH]=CCN; 423
C-C: [CH]=CC(Br)OC=C + [CH2]N; 398
C-N: [CH2]C=CC(Br)OC=C + [NH2] (amino radical); 295
C-H: [CH]=COC(Br)C=CCN + [H] (hydrogen atom); 473
C-H: C=[C]OC(Br)C=CCN + [H] (hydrogen atom); 464
C-H: C=CO[C](Br)C=CCN + [H] (hydrogen atom); 364
C-H: C=COC(Br)[C]=CCN + [H] (hydrogen atom); 466
C-H: C=COC(Br)C=[C]CN + [H] (hydrogen atom); 455
C-H: C=COC(Br)C=C[CH]N + [H] (hydrogen atom); 316
N-H: C=COC(Br)C=CC[NH] + [H] (hydrogen atom); 420

C=COC(C#CC)C=CC=O:

C-O: [CH]=C (vinyl radical) + CC#CC([O])C=CC=O; 427
C-O: C=C[O] + CC#C[CH]C=CC=O; 162
C-C: C=CO[CH]C=CC=O + [C]#CC; 421
C-C: [C]#CC(C=CC=O)OC=C + [CH3] (methyl radical); 531
C-C: C=CO[CH]C#CC + [CH]=CC=O; 372
C-C: [CH]=CC(C#CC)OC=C + [CH]=O (formyl radical); 409
C-H: [CH]=COC(C#CC)C=CC=O + [H] (hydrogen atom); 475
C-H: C=[C]OC(C#CC)C=CC=O + [H] (hydrogen atom); 461
C-H: C=CO[C](C#CC)C=CC=O + [H] (hydrogen atom); 298
C-H: [CH2]C#CC(C=CC=O)OC=C + [H] (hydrogen atom); 383
C-H: C=COC([C]=CC=O)C#CC + [H] (hydrogen atom); 468
C-H: C=COC(C#CC)C=[C]C=O + [H] (hydrogen atom); 477
C-H: C=COC(C#CC)C=C[C]=O + [H] (hydrogen atom); 379

C=COC(C#CC)C=Cc1ccncc1:

C-O: [CH]=C (vinyl radical) + CC#CC([O])C=Cc1ccncc1; 424
C-O: C=C[O] + CC#C[CH]C=Cc1ccncc1; 158
C-C: C=CO[CH]C=Cc1ccncc1 + [C]#CC; 418
C-C: [C]#CC(C=Cc1ccncc1)OC=C + [CH3] (methyl radical); 528
C-C: C=CO[CH]C#CC + [CH]=Cc1ccncc1; 368
C-C: [CH]=CC(C#CC)OC=C + [c]1ccncc1; 488
C-H: [CH]=COC(C#CC)C=Cc1ccncc1 + [H] (hydrogen atom); 472
C-H: C=[C]OC(C#CC)C=Cc1ccncc1 + [H] (hydrogen atom); 459
C-H: C=CO[C](C#CC)C=Cc1ccncc1 + [H] (hydrogen atom); 296
C-H: [CH2]C#CC(C=Cc1ccncc1)OC=C + [H] (hydrogen atom); 381
C-H: C=COC([C]=Cc1ccncc1)C#CC + [H] (hydrogen atom); 465
C-H: C=COC(C#CC)C=[C]c1ccncc1 + [H] (hydrogen atom); 438
C-H: C=COC(C#CC)C=Cc1[c]cncc1 + [H] (hydrogen atom); 471
C-H: C=COC(C#CC)C=Cc1c[c]ncc1 + [H] (hydrogen atom); 448

C=COC(C#N)C=CCO:

C-O: [CH]=C (vinyl radical) + N#CC([O])C=CCO; 425
C-O: C=C[O] + N#C[CH]C=CCO; 172
C-C: C=CO[CH]C=CCO + [C]#N; 411
C-C: C=CO[CH]C#N + [CH]=CCO; 379
C-C: [CH]=CC(C#N)OC=C + [CH2]O; 412
C-O: [CH2]C=CC(C#N)OC=C + [OH] (hydroxyl radical); 331
C-H: [CH]=COC(C#N)C=CCO + [H] (hydrogen atom); 474
C-H: C=[C]OC(C#N)C=CCO + [H] (hydrogen atom); 460
C-H: C=CO[C](C#N)C=CCO + [H] (hydrogen atom); 321
C-H: C=COC([C]=CCO)C#N + [H] (hydrogen atom); 465
C-H: C=COC(C#N)C=[C]CO + [H] (hydrogen atom); 457
C-H: C=COC(C#N)C=C[CH]O + [H] (hydrogen atom); 334
O-H: C=COC(C#N)C=CC[O] + [H] (hydrogen atom); 438

C=COC(C)C=CCOC:

C-O: [CH]=C (vinyl radical) + COCC=CC(C)[O]; 424
C-O: C=C[O] + C[CH]C=CCOC; 217
C-C: C=CO[CH]C=CCOC + [CH3] (methyl radical); 312
C-C: C=CO[CH]C + [CH]=CCOC; 411
C-C: [CH]=CC(C)OC=C + [CH2]OC; 407
C-O: [CH2]C=CC(C)OC=C + C[O] (methoxy radical); 295
C-O: C=COC(C)C=CC[O] + [CH3] (methyl radical); 349
C-H: [CH]=COC(C)C=CCOC + [H] (hydrogen atom); 472
C-H: C=[C]OC(C)C=CCOC + [H] (hydrogen atom); 456
C-H: C=CO[C](C)C=CCOC + [H] (hydrogen atom); 350
C-H: [CH2]C(C=CCOC)OC=C + [H] (hydrogen atom); 430
C-H: C=COC(C)[C]=CCOC + [H] (hydrogen atom); 457
C-H: C=COC(C)C=[C]COC + [H] (hydrogen atom); 459
C-H: C=COC(C)C=C[CH]OC + [H] (hydrogen atom); 337
C-H: [CH2]OCC=CC(C)OC=C + [H] (hydrogen atom); 404

C=COC(C)C=CF:

C-O: [CH]=C (vinyl radical) + CC([O])C=CF; 428
C-O: C=C[O] + C[CH]C=CF; 216
C-C: C=CO[CH]C=CF + [CH3] (methyl radical); 316
C-C: C=CO[CH]C + [CH]=CF; 425
C-F: [CH]=CC(C)OC=C + [F] (fluorine atom); 519
C-H: [CH]=COC(C)C=CF + [H] (hydrogen atom); 473
C-H: C=[C]OC(C)C=CF + [H] (hydrogen atom); 458
C-H: C=CO[C](C)C=CF + [H] (hydrogen atom); 360
C-H: [CH2]C(C=CF)OC=C + [H] (hydrogen atom); 432
C-H: C=COC(C)[C]=CF + [H] (hydrogen atom); 474
C-H: C=COC(C)C=[C]F + [H] (hydrogen atom); 473

C=COC(C)C=C[Si](C)(C)C:

C-O: [CH]=C (vinyl radical) + CC([O])C=C[Si](C)(C)C; 424
C-O: C=C[O] + C[CH]C=C[Si](C)(C)C; 214
C-C: C=CO[CH]C=C[Si](C)(C)C + [CH3] (methyl radical); 309
C-C: C=CO[CH]C + [CH]=C[Si](C)(C)C; 398
C-Si: [CH]=CC(C)OC=C + C[Si](C)C; 429
C-Si: C=COC(C)C=C[Si](C)C + [CH3] (methyl radical); 382
C-H: [CH]=COC(C)C=C[Si](C)(C)C + [H] (hydrogen atom); 471
C-H: C=[C]OC(C)C=C[Si](C)(C)C + [H] (hydrogen atom); 457
C-H: C=CO[C](C)C=C[Si](C)(C)C + [H] (hydrogen atom); 347
C-H: [CH2]C(C=C[Si](C)(C)C)OC=C + [H] (hydrogen atom); 431
C-H: C=COC(C)[C]=C[Si](C)(C)C + [H] (hydrogen atom); 448
C-H: C=COC(C)C=[C][Si](C)(C)C + [H] (hydrogen atom); 428
C-H: [CH2][Si](C)(C)C=CC(C)OC=C + [H] (hydrogen atom); 424